Calculated isomers of C11H13FO (isolated molecules, 298.15 K, from a machine-learned potential, ±0.6 kcal/mol)

isomer	enthalpy above the lowest of these (kcal/mol)
O[C@H](Cc1ccc(F)cc1)C1CC1	0.0
COc1ccc(/C(C)=C\CF)cc1	1.8